Conformers (computed, gas phase, atoms numbered as in the SMILES, hydrogens last, ±0.004 eV)

CC(=O)[C@H]1CCC(=O)[C@H](CN)C1:

conformer: shape | relative energy (eV)
1: C1-C2-C4-C5 158°; C7-C9-C10-N11 -65°; C9-C10-N11-H24 75° | 0.000
2: C1-C2-C4-C5 77°; C7-C9-C10-N11 65°; C9-C10-N11-H24 169° | 0.028
3: C1-C2-C4-C5 153°; C7-C9-C10-N11 61°; C9-C10-N11-H24 59° | 0.099
4: C1-C2-C4-C5 166°; C7-C9-C10-N11 176°; C9-C10-N11-H24 -69° | 0.099
5: C1-C2-C4-C5 73°; C7-C9-C10-N11 172°; C9-C10-N11-H24 -57° | 0.104

CC(=O)[C@H]1CCC(=O)[C@@H](CN)C1:

1: C1-C2-C4-C5 155°; C7-C9-C10-N11 -66°; C9-C10-N11-H24 74° | 0.000
2: C1-C2-C4-C5 84°; C7-C9-C10-N11 -66°; C9-C10-N11-H24 74° | 0.001
3: C1-C2-C4-C5 179°; C7-C9-C10-N11 65°; C9-C10-N11-H24 167° | 0.005
4: C1-C2-C4-C5 -45°; C7-C9-C10-N11 63°; C9-C10-N11-H24 165° | 0.025
5: C1-C2-C4-C5 -82°; C7-C9-C10-N11 -65°; C9-C10-N11-H24 75° | 0.035

N#CCC[C@H](Br)[C@H]1CO1:

1: C2-C3-C4-C5 -57°; C3-C4-C5-Br6 -63°; C4-C5-C7-C8 -142° | 0.000
2: C2-C3-C4-C5 62°; C3-C4-C5-Br6 -174°; C4-C5-C7-C8 -146° | 0.020
3: C2-C3-C4-C5 178°; C3-C4-C5-Br6 -177°; C4-C5-C7-C8 -151° | 0.042
4: C2-C3-C4-C5 -60°; C3-C4-C5-Br6 -62°; C4-C5-C7-C8 -30° | 0.073
5: C2-C3-C4-C5 69°; C3-C4-C5-Br6 55°; C4-C5-C7-C8 -141° | 0.081

C[Si](C)(C)Nc1nsc(O)n1:

1: C1-Si2-N5-C6 -180°; Si2-N5-C6-N7 0°; S8-C9-O10-H22 -180° | 0.000
2: C1-Si2-N5-C6 -61°; Si2-N5-C6-N7 -180°; S8-C9-O10-H22 -180° | 0.019
3: C1-Si2-N5-C6 -61°; Si2-N5-C6-N7 0°; S8-C9-O10-H22 0° | 0.139
4: C1-Si2-N5-C6 61°; Si2-N5-C6-N7 -180°; S8-C9-O10-H22 0° | 0.141

COC[C@H]1COC(=O)[C@H]1C(C)=O:

1: C1-O2-C3-C4 178°; O2-C3-C4-C5 -169°; C7-C9-C10-C11 -96° | 0.000
2: C1-O2-C3-C4 -176°; O2-C3-C4-C5 -68°; C7-C9-C10-C11 -15° | 0.021
3: C1-O2-C3-C4 -159°; O2-C3-C4-C5 -52°; C7-C9-C10-C11 20° | 0.033
4: C1-O2-C3-C4 179°; O2-C3-C4-C5 59°; C7-C9-C10-C11 -42° | 0.067

COC[C@H]1COC(=O)[C@@H]1C(C)=O:

1: C1-O2-C3-C4 -180°; O2-C3-C4-C5 -62°; C7-C9-C10-C11 68° | 0.000
2: C1-O2-C3-C4 -179°; O2-C3-C4-C5 -58°; C7-C9-C10-C11 76° | 0.030
3: C1-O2-C3-C4 -179°; O2-C3-C4-C5 65°; C7-C9-C10-C11 76° | 0.033
4: C1-O2-C3-C4 177°; O2-C3-C4-C5 57°; C7-C9-C10-C11 67° | 0.043